**Computed proton affinities (gas phase, 298.15 K, from a machine-learned potential, ±0.02 eV)**

CCCN(C)[N+](=O)[O-]

ion formed: atom; proton affinity (eV)
- CCC[NH+](C)[N+](=O)[O-]: N; 8.609

CCC1CCC(N(C)C)C1

- CCC1CCC([NH+](C)C)C1: N; 10.125

CC(=O)CNC(=O)NCF

- CC(=O)CNC(=[OH+])NCF: O; 9.405